Enthalpies of isomers, computed (gas phase, 298.15 K)

**C11H24N3P (±0.2 kcal/mol)**

isomer: relative enthalpy (kcal/mol)
C=C[C@@H]1CCN([C@H](NC)P(C)C)CCN1: 0.0
C=C[C@@H]1CCN([C@@H](NC)P(C)C)CCN1: 1.1

**C6H6F3N3O2S (±0.7 kcal/mol)**

CC(=O)NCSc1nc(C(F)(F)F)no1: 0.0
CS(=O)(=O)c1nnc(N)cc1C(F)(F)F: 13.3
CSc1cnc(OC(F)(F)F)n1/C=N/O: 28.8
C[C@@H](Sc1cc([N+](=O)[O-])n[nH]1)C(F)(F)F: 54.7

**C9H14OS (±0.2 kcal/mol)**

C=C(CO/C=C\S)C1CCC1: 0.0
C=C(CO/C=C/S)C1CCC1: 1.4

**C4H8BrCl (±0.3 kcal/mol)**

CC(C)(Cl)CBr: 0.0
CC(C)(Br)CCl: 0.4

**C10H17F2NOS (±0.2 kcal/mol)**

FC(F)[C@@H]1NCO[C@@H]2CSCCCC[C@H]21: 0.0
FC(F)[C@@H]1NCO[C@H]2CSCCCC[C@H]21: 1.9
FC(F)[C@@H]1NCO[C@H]2CSCCCC[C@@H]21: 4.1
FC(F)[C@@H]1NCO[C@@H]2CSCCCC[C@@H]21: 5.6

**C18H20 (±0.3 kcal/mol)**

Cc1ccc([C@@H]2CC[C@H]2Cc2ccccc2)cc1: 0.0
Cc1ccc([C@@H]2CC[C@@H]2Cc2ccccc2)cc1: 1.5

**C11H23N3O2S (±0.3 kcal/mol)**

CO[C@@]12CC[C@H](SC)N[C@]1(NN)CCCCO2: 0.0
CO[C@@]12CC[C@@H](SC)N[C@@]1(NN)CCCCO2: 0.9
CO[C@@]12CC[C@H](SC)N[C@@]1(NN)CCCCO2: 2.9
CO[C@@]12CC[C@@H](SC)N[C@]1(NN)CCCCO2: 5.4

**C12H10FN3O2 (±0.8 kcal/mol)**

CC(=O)N(C(=O)c1ccccc1)c1nc[nH]c1F: 0.0
COC(=O)c1ncnc(F)c1Cc1cccnc1: 3.2
O=C(Cc1nc[nH]c1/C(F)=N\O)c1ccccc1: 34.5
O=[N+]([O-])[C@@H](Nc1cnccc1F)c1ccccc1: 67.5